## Conformers, calculated (gas phase, atoms numbered as in the SMILES, hydrogens last, machine-learned potential, ±0.4 kJ/mol)

### ON[C@H]1CC[C@@H]2CCCCC[C@H]21

conformer	shape	ΔE (kJ/mol)
1	H13-O1-N2-C3 122°; O1-N2-C3-C4 162°	0.0
2	H13-O1-N2-C3 125°; O1-N2-C3-C4 57°	1.3
3	H13-O1-N2-C3 -123°; O1-N2-C3-C4 178°	1.5
4	H13-O1-N2-C3 126°; O1-N2-C3-C4 -66°	2.5
5	H13-O1-N2-C3 128°; O1-N2-C3-C4 57°	4.7

### ON[C@H]1CC[C@@H]2CCCCC[C@@H]21

conformer	shape	ΔE (kJ/mol)
1	H13-O1-N2-C3 -123°; O1-N2-C3-C4 76°	0.0
2	H13-O1-N2-C3 -126°; O1-N2-C3-C4 -50°	0.8
3	H13-O1-N2-C3 -125°; O1-N2-C3-C4 -174°	2.6
4	H13-O1-N2-C3 126°; O1-N2-C3-C4 58°	8.2

### ON[C@H]1CC[C@H]2CCN[C@H]2O1

conformer	shape	ΔE (kJ/mol)
1	H12-O1-N2-C3 -48°; O1-N2-C3-C4 -68°; N2 on C3 equatorial; C7 on C6 axial; N9 on C10 equatorial; hydrogen bond O1-H···O11 2.12 Å	0.0
2	H12-O1-N2-C3 -49°; O1-N2-C3-C4 -64°; hydrogen bond O1-H···O11 2.19 Å	0.4
3	H12-O1-N2-C3 125°; O1-N2-C3-C4 -60°; N2 on C3 equatorial; C7 on C6 axial; N9 on C10 equatorial	5.1
4	H12-O1-N2-C3 100°; O1-N2-C3-C4 165°; N2 on C3 equatorial; C7 on C6 axial; N9 on C10 equatorial	5.5
5	H12-O1-N2-C3 123°; O1-N2-C3-C4 56°	9.6

### ON[C@H]1CC[C@H]2CO[C@H](CNc3nnon3)[C@H]2C1

conformer	shape	ΔE (kJ/mol)
1	H19-O1-N2-C3 126°; O1-N2-C3-C4 166°; O8-C9-C10-N11 -57°; C9-C10-N11-C12 -171°; C10-N11-C12-N13 -166°; N2 on C3 equatorial; C7 on C6 axial; C9 on C17 equatorial	0.0
2	H19-O1-N2-C3 125°; O1-N2-C3-C4 -71°; O8-C9-C10-N11 -57°; C9-C10-N11-C12 -90°; C10-N11-C12-N13 164°; N2 on C3 equatorial; C7 on C6 axial; C9 on C17 equatorial	2.4
3	H19-O1-N2-C3 -128°; O1-N2-C3-C4 73°; O8-C9-C10-N11 57°; C9-C10-N11-C12 173°; C10-N11-C12-N13 -27°; N2 on C3 axial; C7 on C6 equatorial; C9 on C17 axial	3.7
4	H19-O1-N2-C3 -124°; O1-N2-C3-C4 -164°; O8-C9-C10-N11 171°; C9-C10-N11-C12 -178°; C10-N11-C12-N13 170°; N2 on C3 axial; C7 on C6 equatorial; C9 on C17 axial; hydrogen bond N11-H···O1 2.05 Å	5.2
5	H19-O1-N2-C3 125°; O1-N2-C3-C4 166°; O8-C9-C10-N11 173°; C9-C10-N11-C12 -70°; C10-N11-C12-N13 168°; N2 on C3 equatorial; C7 on C6 axial; C9 on C17 equatorial	6.9